Deprotonation enthalpies, calculated (isolated molecules, 298.15 K, ±2 kJ/mol)

**C=CC(N=C=O)C(=O)O**

| ion formed | atom | deprotonation enthalpy (kJ/mol) |
| --- | --- | --- |
| C=CC(N=C=O)C(=O)[O-] | O | 1370.4 |
| C=C[C-](N=C=O)C(=O)O | C | 1417.2 |

**C=CC(N=C=O)C(N)=O**

| ion formed | atom | deprotonation enthalpy (kJ/mol) |
| --- | --- | --- |
| C=C[C-](N=C=O)C(N)=O | C | 1436.6 |

**C#CC(C=C)OC#N**

| ion formed | atom | deprotonation enthalpy (kJ/mol) |
| --- | --- | --- |
| [C-]#CC(C=C)OC#N | C | 1497.8 |

**C=CC(C#N)OC#N**

| ion formed | atom | deprotonation enthalpy (kJ/mol) |
| --- | --- | --- |
| C=C[C-](C#N)OC#N | C | 1412.0 |